Heats of reaction (computed, gas phase, 298.15 K, ±0.6 kcal/mol):

reaction,reaction enthalpy (kcal/mol),ΔG (kcal/mol)
CS(=O)(=O)CC=CF + [H][H] ⇌ CS(=O)(=O)CCCF,-28.6,-20.1
CS(=O)(=O)CC=CN + BrBr ⇌ CS(=O)(=O)CC(Br)C(N)Br,-22.8,-11.5
CS(=O)(=O)CC=CO + Cl ⇌ CS(=O)(=O)CCC(O)Cl,-12.0,-1.0